## Conformers (computed, isolated molecules, atoms numbered as in the SMILES, hydrogens last, machine-learned potential, ±0.1 kcal/mol)

### O/C=C/C[C@@H]1CO1

conformer	shape	energy above the lowest (kcal/mol)
1	H8-O1-C2-C3 1°; C2-C3-C4-C5 119°; C3-C4-C5-C6 143°	0.00
2	H8-O1-C2-C3 0°; C2-C3-C4-C5 -120°; C3-C4-C5-C6 29°	0.06
3	H8-O1-C2-C3 -1°; C2-C3-C4-C5 -115°; C3-C4-C5-C6 -92°	0.26
4	H8-O1-C2-C3 1°; C2-C3-C4-C5 114°; C3-C4-C5-C6 -96°	0.62
5	H8-O1-C2-C3 -2°; C2-C3-C4-C5 -112°; C3-C4-C5-C6 147°	0.83

### O/C=C\C[C@@H]1CO1

conformer	shape	energy above the lowest (kcal/mol)
1	H8-O1-C2-C3 -20°; C2-C3-C4-C5 65°; C3-C4-C5-C6 12°; hydrogen bond O1-H···O7 1.81 Å	0.00
2	H8-O1-C2-C3 17°; C2-C3-C4-C5 -69°; C3-C4-C5-C6 143°; hydrogen bond O1-H···O7 1.87 Å	0.04
3	H8-O1-C2-C3 -1°; C2-C3-C4-C5 -108°; C3-C4-C5-C6 -92°	3.91
4	H8-O1-C2-C3 -179°; C2-C3-C4-C5 119°; C3-C4-C5-C6 143°	3.99
5	H8-O1-C2-C3 0°; C2-C3-C4-C5 -114°; C3-C4-C5-C6 28°	4.02

### C=C(C)[C@@H]1C(=O)OC[C@@H]1[S@](C)=O

conformer	shape	energy above the lowest (kcal/mol)
1	C1-C2-C4-C5 -126°; C8-C9-S10-C11 170°	0.00
2	C1-C2-C4-C5 -138°; C8-C9-S10-C11 162°	0.53
3	C1-C2-C4-C5 -140°; C8-C9-S10-C11 72°	0.56
4	C1-C2-C4-C5 92°; C8-C9-S10-C11 -179°	1.69
5	C1-C2-C4-C5 4°; C8-C9-S10-C11 -69°	2.07

### C=C(C)[C@@H]1C(=O)OC[C@H]1[S@@](C)=O

conformer	shape	energy above the lowest (kcal/mol)
1	C1-C2-C4-C5 -132°; C8-C9-S10-C11 -58°	0.00
2	C1-C2-C4-C5 -118°; C8-C9-S10-C11 -166°	0.33
3	C1-C2-C4-C5 15°; C8-C9-S10-C11 59°	0.42
4	C1-C2-C4-C5 112°; C8-C9-S10-C11 -58°	0.59
5	C1-C2-C4-C5 -122°; C8-C9-S10-C11 -167°	1.03

### O=[N+]([O-])[C@@H]1CCC[C@@H]([N+](=O)[O-])C1

conformer	shape	energy above the lowest (kcal/mol)
1	O1-N2-C4-C5 118°; C7-C8-N9-O10 -101°; N2 on C4 axial; N9 on C8 equatorial	0.00
2	O1-N2-C4-C5 79°; C7-C8-N9-O10 90°	5.32
3	O1-N2-C4-C5 -108°; C7-C8-N9-O10 -109°	6.31

### O=[N+]([O-])[C@@H]1CCC[C@H]([N+](=O)[O-])C1

conformer	shape	energy above the lowest (kcal/mol)
1	O1-N2-C4-C5 62°; C7-C8-N9-O10 119°; N2 on C4 equatorial; N9 on C8 equatorial	0.00
2	O1-N2-C4-C5 -27°; C7-C8-N9-O10 161°; N2 on C4 axial; N9 on C8 axial	2.62
3	O1-N2-C4-C5 54°; C7-C8-N9-O10 110°	5.64
4	O1-N2-C4-C5 -75°; C7-C8-N9-O10 111°	5.76
5	O1-N2-C4-C5 23°; C7-C8-N9-O10 -100°	6.46